# Bond strengths (calculated, gas phase, 298.15 K, some bonds left out, ±0.5 kcal/mol)

## CN(C)c1cccc(NCc2ccccc2)c1

bond: radicals formed, bond dissociation enthalpy (kcal/mol)
- C-N: methyl radical ([CH3]) + C[N]c1cccc(NCc2ccccc2)c1, 70.0
- C-N: C[N]C + [c]1cccc(NCc2ccccc2)c1, 94.9
- C-N: CN(C)c1c[c]ccc1 + [NH]Cc1ccccc1, 101.5
- C-N: CN(C)c1cccc([NH])c1 + benzyl radical ([CH2]c1ccccc1), 61.5
- C-C: [CH2]Nc1cccc(N(C)C)c1 + phenyl radical ([c]1ccccc1), 94.4
- C-H: [CH2]N(C)c1cccc(NCc2ccccc2)c1 + hydrogen atom ([H]), 90.7
- C-H: CN(C)c1[c]ccc(NCc2ccccc2)c1 + hydrogen atom ([H]), 112.3
- C-H: CN(C)c1c[c]cc(NCc2ccccc2)c1 + hydrogen atom ([H]), 112.0
- C-H: CN(C)c1cc[c]c(NCc2ccccc2)c1 + hydrogen atom ([H]), 114.1
- N-H: CN(C)c1cccc([N]Cc2ccccc2)c1 + hydrogen atom ([H]), 89.5
- C-H: CN(C)c1cccc(N[CH]c2ccccc2)c1 + hydrogen atom ([H]), 80.3
- C-H: CN(C)c1cccc(NCc2[c]cccc2)c1 + hydrogen atom ([H]), 112.4
- C-H: CN(C)c1cccc(NCc2c[c]ccc2)c1 + hydrogen atom ([H]), 112.4
- C-H: CN(C)c1cccc(NCc2cc[c]cc2)c1 + hydrogen atom ([H]), 112.8
- C-H: CN(C)c1[c]c(NCc2ccccc2)ccc1 + hydrogen atom ([H]), 110.6

## c1nc2c([nH]1)CCCC2

- C-H: [c]1nc2c([nH]1)CCCC2 + hydrogen atom ([H]), 116.2
- N-H: C1=NC2=C(CCCC2)[N]1 + hydrogen atom ([H]), 90.1
- C-H: [CH]1CCCc2nc[nH]c21 + hydrogen atom ([H]), 85.8
- C-H: [CH]1CCc2nc[nH]c2C1 + hydrogen atom ([H]), 99.3
- C-H: [CH]1CCc2[nH]cnc2C1 + hydrogen atom ([H]), 99.0
- C-H: [CH]1CCCc2[nH]cnc21 + hydrogen atom ([H]), 88.8

## ONc1nnoc1Br

- C-N: [NH]O + Brc1[c]nno1, 92.1
- O-H: [O]Nc1nnoc1Br + hydrogen atom ([H]), 76.1
- N-H: O[N]c1nnoc1Br + hydrogen atom ([H]), 76.9

## O=C(O)c1cc(C(Oc2nc(Br)c[nH]2)OC(F)(F)F)sn1

- C-O: O=[C]c1cc(C(Oc2nc(Br)c[nH]2)OC(F)(F)F)sn1 + hydroxyl radical ([OH]), 111.0
- C-C: O=[C]O + FC(F)(F)OC(Oc1nc(Br)c[nH]1)c1c[c]ns1, 103.6
- C-C: O=C(O)c1c[c]sn1 + FC(F)(F)O[CH]Oc1nc(Br)c[nH]1, 108.5
- C-O: O=C(O)c1cc([CH]OC(F)(F)F)sn1 + [O]c1nc(Br)c[nH]1, 45.3
- C-O: [O]C(OC(F)(F)F)c1cc(C(=O)O)ns1 + Brc1c[nH][c]n1, 110.4
- C-Br: O=C(O)c1cc(C(Oc2n[c]c[nH]2)OC(F)(F)F)sn1 + bromine atom ([Br]), 85.8
- C-O: O=C(O)c1cc([CH]Oc2nc(Br)c[nH]2)sn1 + [O]C(F)(F)F, 88.0
- C-O: [O]C(Oc1nc(Br)c[nH]1)c1cc(C(=O)O)ns1 + F[C](F)F, 101.7
- C-F: O=C(O)c1cc(C(O[C](F)F)Oc2nc(Br)c[nH]2)sn1 + fluorine atom ([F]), 130.0
- O-H: [O]C(=O)c1cc(C(Oc2nc(Br)c[nH]2)OC(F)(F)F)sn1 + hydrogen atom ([H]), 111.8
- C-H: O=C(O)c1[c]c(C(Oc2nc(Br)c[nH]2)OC(F)(F)F)sn1 + hydrogen atom ([H]), 119.5
- C-H: O=C(O)c1cc([C](Oc2nc(Br)c[nH]2)OC(F)(F)F)sn1 + hydrogen atom ([H]), 92.1
- C-H: O=C(O)c1cc(C(Oc2nc(Br)[c][nH]2)OC(F)(F)F)sn1 + hydrogen atom ([H]), 123.0
- N-H: O=C(O)c1cc(C(OC2=NC(Br)=C[N]2)OC(F)(F)F)sn1 + hydrogen atom ([H]), 87.1

## CC(=O)c1cc(S(C)(=O)=O)no1

- C-C: methyl radical ([CH3]) + CS(=O)(=O)c1cc([C]=O)on1, 89.3
- C-C: acetyl radical (C[C]=O) + CS(=O)(=O)c1c[c]on1, 103.2
- C-S: CC(=O)c1c[c]no1 + C[S](=O)=O, 81.1
- C-S: CC(=O)c1cc([S](=O)=O)no1 + methyl radical ([CH3]), 74.9
- C-H: [CH2]C(=O)c1cc(S(C)(=O)=O)no1 + hydrogen atom ([H]), 95.9
- C-H: CC(=O)c1[c]c(S(C)(=O)=O)no1 + hydrogen atom ([H]), 124.5
- C-H: [CH2]S(=O)(=O)c1cc(C(C)=O)on1 + hydrogen atom ([H]), 105.3

## COC(=O)C1CCN(C)C1

- C-O: methyl radical ([CH3]) + CN1CCC(C([O])=O)C1, 86.9
- C-O: methoxy radical (C[O]) + CN1CCC([C]=O)C1, 100.1
- C-C: CO[C]=O + CN1C[CH]CC1, 91.4
- C-N: COC(=O)C1CC[N]C1 + methyl radical ([CH3]), 77.6
- C-H: [CH2]OC(=O)C1CCN(C)C1 + hydrogen atom ([H]), 99.3
- C-H: COC(=O)[C]1CCN(C)C1 + hydrogen atom ([H]), 90.0
- C-H: COC(=O)C1[CH]CN(C)C1 + hydrogen atom ([H]), 98.7
- C-H: COC(=O)C1C[CH]N(C)C1 + hydrogen atom ([H]), 91.5
- C-H: [CH2]N1CCC(C(=O)OC)C1 + hydrogen atom ([H]), 92.7
- C-H: COC(=O)C1[CH]N(C)CC1 + hydrogen atom ([H]), 90.1